Interaction energies (computed, isolated molecules, molecules kept rigid in the shapes that they have in contact, zero with the same shapes far apart, ±0.1 kcal/mol)

**2-pyridone, O=c1cccc[nH]1 and dimethyl sulfoxide, CS(C)=O, H···O**

distance (Å): energy (kcal/mol)
1.38: -5.5
1.58: -13.0
1.78: -14.7
1.98: -13.8
2.18: -12.1
2.48: -9.3
2.78: -7.0
3.28: -4.4
3.78: -2.8
4.78: -1.3
5.78: -0.7
7.78: -0.3

**methylamine, CN and formaldehyde, C=O, N···C**

2.39: -2.2
2.59: -3.8
2.79: -4.2
2.99: -4.0
3.19: -3.5
3.49: -2.7
3.79: -2.1
4.29: -1.3
4.79: -0.8
5.79: -0.4
6.79: -0.2
8.79: -0.1

**PCCl and formamide, NC=O, Cl···H**

2.09: -2.9
2.29: -6.2
2.49: -6.9
2.69: -6.5
2.89: -5.7
3.19: -4.4
3.49: -3.3
3.99: -2.0
4.49: -1.3
5.49: -0.6
6.49: -0.3
8.49: -0.1

**C[C@@](O)(F)C#N and formaldehyde, C=O, H···O**

1.43: -3.1
1.63: -8.7
1.83: -9.9
2.03: -9.3
2.23: -8.0
2.53: -6.1
2.83: -4.6
3.33: -2.8
3.83: -1.8
4.83: -0.8
5.83: -0.4
7.83: -0.1

**Br/C=C/C1CC1 and formamide, NC=O, Br···C**

3.54: -3.0
3.74: -4.5
3.94: -4.9
4.14: -4.7
4.34: -4.3
4.64: -3.5
4.94: -2.8
5.44: -1.8
5.94: -1.2
6.94: -0.5
7.94: -0.3
9.94: -0.1

**[SiH3]CO[SiH3] and aniline, Nc1ccccc1, Si···N**

2.91: -3.0
3.11: -5.6
3.31: -6.1
3.51: -5.8
3.71: -5.1
4.01: -3.9
4.31: -2.8
4.81: -1.7
5.31: -1.0
6.31: -0.4
7.31: -0.2
9.31: 0.0